Distorted molecules, calculated positions (Å), displacements from the relaxed shape (Å), forces (eV/Å, ±0.009) and work on the way back, half of force times distance (eV). Atoms in the order of the SMILES, hydrogens last

**C#CCc1cc(CCl)no1**

C1: at (1.56, 1.70, 2.67); moved by (-0.19, 0.04, 0.08); force (-0.42, 0.49, 9.78); work (-0.44)
C2: at (1.67, 1.62, 1.56); moved by (-0.04, 0.06, 0.17); force (1.05, -1.41, -15.98); work (1.42)
C3: at (1.68, 1.40, -0.17); moved by (0.03, -0.02, -0.10); force (2.07, 3.31, 9.02); work (0.45)
C4: at (0.71, 0.58, -0.48); moved by (0.11, 0.12, 0.01); force (-9.24, -7.46, -4.00); work (0.98)
C5: at (-0.31, -0.17, 0.04); moved by (-0.01, 0.13, -0.13); force (-1.66, -2.44, 7.98); work (0.67)
C6: at (-1.14, -1.02, -0.80); moved by (-0.15, -0.05, 0.08); force (9.58, 8.76, -4.54); work (1.12)
C7: at (-2.14, -1.92, -0.80); moved by (-0.05, 0.05, -0.01); force (-1.33, -2.61, 7.59); work (0.07)
Cl8: at (-3.53, -1.17, -0.05); moved by (-0.03, 0.11, -0.11); force (-1.44, 0.30, 0.43); work (-0.01)
N9: at (-0.63, -0.59, -2.03); moved by (-0.09, 0.05, 0.03); force (-0.04, -0.90, 0.86); work (0.01)
O10: at (0.50, 0.30, -1.85); moved by (0.02, 0.02, -0.03); force (-1.03, -0.45, 0.07); work (0.02)
H11: at (1.76, 1.59, 3.67); moved by (-0.03, -0.17, 0.03); force (-0.20, 0.19, 1.79); work (-0.01)
H12: at (1.61, 2.32, -0.54); moved by (0.15, -0.08, -0.02); force (-0.88, 4.18, -1.54); work (0.22)
H13: at (2.56, 1.10, -0.50); moved by (-0.06, 0.01, -0.06); force (4.50, -1.82, -0.88); work (0.12)
H14: at (-0.53, -0.42, 1.33); moved by (-0.07, -0.06, 0.10); force (1.04, 1.36, -3.88); work (0.27)
H15: at (-2.37, -2.30, -1.65); moved by (0.04, -0.03, 0.13); force (-1.47, -2.22, -5.81); work (0.37)
H16: at (-1.84, -2.76, -0.09); moved by (-0.06, 0.08, 0.13); force (-0.52, 0.74, -0.89); work (0.01)

Sum of the work: 5.26 eV. Energy above the relaxed shape: 5.52 eV

**Cc1ccc(/C=C/N(C)COC(F)(F)F)cc1**

C1: at (4.77, -1.50, -2.27); moved by (0.00, 0.00, 0.00); force (0.04, -0.09, 0.50); work (0.00)
C2: at (3.47, -1.33, -1.53); moved by (0.00, 0.00, 0.00); force (-0.95, 0.97, -6.90); work (0.00)
C3: at (3.14, -1.40, -0.31); moved by (-0.26, 0.07, -0.16); force (12.55, -3.42, 7.33); work (2.34)
C4: at (2.21, -1.30, 0.53); moved by (0.00, 0.00, 0.00); force (-6.83, 1.16, 2.30); work (0.00)
C5: at (1.03, -0.97, -0.15); moved by (0.00, 0.00, 0.00); force (-1.50, 0.26, 0.50); work (0.00)
C6: at (-0.21, -0.78, 0.62); moved by (0.00, 0.00, 0.00); force (-0.09, 0.03, -0.14); work (0.00)
C7: at (-1.26, -0.08, 0.16); moved by (0.00, 0.00, 0.00); force (-0.11, 0.02, 0.04); work (0.00)
N8: at (-2.48, 0.07, 0.81); moved by (0.00, 0.00, 0.00); force (0.04, 0.02, -0.03); work (0.00)
C9: at (-2.61, -0.47, 2.15); moved by (0.00, 0.00, 0.00); force (-0.03, 0.01, 0.02); work (0.00)
C10: at (-3.21, 1.24, 0.53); moved by (0.00, 0.00, 0.00); force (-0.04, 0.00, 0.01); work (0.00)
O11: at (-2.62, 2.37, 1.26); moved by (0.00, 0.00, 0.00); force (0.02, -0.04, 0.00); work (0.00)
C12: at (-3.19, 3.55, 1.04); moved by (0.00, 0.00, 0.00); force (-0.04, 0.05, -0.03); work (0.00)
F13: at (-2.58, 4.47, 1.76); moved by (0.00, 0.00, 0.00); force (0.02, 0.00, 0.02); work (0.00)
F14: at (-3.12, 3.92, -0.25); moved by (0.00, 0.00, 0.00); force (0.00, -0.01, 0.00); work (0.00)
F15: at (-4.49, 3.55, 1.36); moved by (0.00, 0.00, 0.00); force (0.00, -0.01, 0.00); work (0.00)
C16: at (1.09, -0.86, -1.54); moved by (0.00, 0.00, 0.00); force (-0.18, 0.06, -0.11); work (0.00)
C17: at (2.29, -1.03, -2.21); moved by (0.00, 0.00, 0.00); force (-0.43, 0.25, -1.66); work (0.00)
H18: at (5.32, -0.55, -2.31); moved by (0.00, 0.00, 0.00); force (-0.03, 0.02, 0.05); work (0.00)
H19: at (5.41, -2.23, -1.77); moved by (0.00, 0.00, 0.00); force (0.00, 0.00, 0.08); work (0.00)
H20: at (4.61, -1.83, -3.29); moved by (0.00, 0.00, 0.00); force (-0.11, 0.03, 0.07); work (0.00)
H21: at (4.30, -1.72, 0.41); moved by (0.00, 0.00, 0.00); force (-2.76, 0.77, -1.74); work (0.00)
H22: at (2.18, -1.41, 1.61); moved by (0.00, 0.00, 0.00); force (0.52, -0.08, -0.23); work (0.00)
H23: at (-0.23, -1.20, 1.61); moved by (0.00, 0.00, 0.00); force (0.00, -0.01, 0.01); work (0.00)
H24: at (-1.22, 0.42, -0.80); moved by (0.00, 0.00, 0.00); force (0.01, -0.01, 0.01); work (0.00)
H25: at (-1.94, 0.01, 2.86); moved by (0.00, 0.00, 0.00); force (0.00, 0.00, 0.00); work (0.00)
H26: at (-2.40, -1.54, 2.13); moved by (0.00, 0.00, 0.00); force (0.00, -0.02, 0.00); work (0.00)
H27: at (-3.64, -0.33, 2.49); moved by (0.00, 0.00, 0.00); force (0.02, -0.01, -0.01); work (0.00)
H28: at (-3.16, 1.47, -0.53); moved by (0.00, 0.00, 0.00); force (0.00, 0.00, -0.01); work (0.00)
H29: at (-4.24, 1.14, 0.86); moved by (0.00, 0.00, 0.00); force (0.02, 0.00, -0.01); work (0.00)
H30: at (0.19, -0.66, -2.11); moved by (0.00, 0.00, 0.00); force (0.04, -0.01, 0.02); work (0.00)
H31: at (2.31, -0.94, -3.29); moved by (0.00, 0.00, 0.00); force (-0.18, 0.04, -0.10); work (0.00)

Sum of the work: 2.34 eV. Energy above the relaxed shape: 2.84 eV